Hydrogenation of the C=C bond with [H][H] by substituent, calculated (gas phase, 298.15 K, ±0.6 kcal/mol)

substituent: molecule | product | reaction enthalpy (kcal/mol)
- carboxymethyl: C=CC(CC(=O)O)OC(C)=N | CCC(CC(=O)O)OC(C)=N | -34.3
- trifluoromethoxy: C=CC(OC(C)=N)OC(F)(F)F | CCC(OC(C)=N)OC(F)(F)F | -33.6
- hydroxy: C=CC(O)OC(C)=N | CCC(O)OC(C)=N | -33.2
- nitro: C=CC(OC(C)=N)[N+](=O)[O-] | CCC(OC(C)=N)[N+](=O)[O-] | -33.1
- phenoxy: C=CC(OC(C)=N)Oc1ccccc1 | CCC(OC(C)=N)Oc1ccccc1 | -33.1
- fluoro: C=CC(F)OC(C)=N | CCC(F)OC(C)=N | -33.0
- acetoxy: C=CC(OC(C)=N)OC(C)=O | CCC(OC(C)=N)OC(C)=O | -32.9
- acetamido: C=CC(NC(C)=O)OC(C)=N | CCC(NC(C)=O)OC(C)=N | -32.7
- cyano: C=CC(C#N)OC(C)=N | CCC(C#N)OC(C)=N | -32.7
- 2-furyl: C=CC(OC(C)=N)c1ccco1 | CCC(OC(C)=N)c1ccco1 | -32.7
- carbamoyl: C=CC(OC(C)=N)C(N)=O | CCC(OC(C)=N)C(N)=O | -32.7
- trifluoromethyl: C=CC(OC(C)=N)C(F)(F)F | CCC(OC(C)=N)C(F)(F)F | -32.6
- ethynyl: C#CC(C=C)OC(C)=N | C#CC(CC)OC(C)=N | -32.5
- bromo: C=CC(Br)OC(C)=N | CCC(Br)OC(C)=N | -32.4
- 4-pyridyl: C=CC(OC(C)=N)c1ccncc1 | CCC(OC(C)=N)c1ccncc1 | -32.3
- dihydroxyboryl: C=CC(OC(C)=N)B(O)O | CCC(OC(C)=N)B(O)O | -32.2
- 4-nitrophenyl: C=CC(OC(C)=N)c1ccc([N+](=O)[O-])cc1 | CCC(OC(C)=N)c1ccc([N+](=O)[O-])cc1 | -32.2
- fluoromethyl: C=CC(CF)OC(C)=N | CCC(CF)OC(C)=N | -32.2
- 2-thienyl: C=CC(OC(C)=N)c1cccs1 | CCC(OC(C)=N)c1cccs1 | -32.1
- 4-cyanophenyl: C=CC(OC(C)=N)c1ccc(C#N)cc1 | CCC(OC(C)=N)c1ccc(C#N)cc1 | -32.1
- methylsulfonyl: C=CC(OC(C)=N)S(C)(=O)=O | CCC(OC(C)=N)S(C)(=O)=O | -32.1
- propargyl: C#CCC(C=C)OC(C)=N | C#CCC(CC)OC(C)=N | -32.1
- benzyl: C=CC(Cc1ccccc1)OC(C)=N | CCC(Cc1ccccc1)OC(C)=N | -32.0
- mercapto: C=CC(S)OC(C)=N | CCC(S)OC(C)=N | -32.0
- vinyl: C=CC(C=C)OC(C)=N | C=CC(CC)OC(C)=N | -31.9
- phenyl: C=CC(OC(C)=N)c1ccccc1 | CCC(OC(C)=N)c1ccccc1 | -31.9
- methyl: C=CC(C)OC(C)=N | CCC(C)OC(C)=N | -31.9
- cyclopropyl: C=CC(OC(C)=N)C1CC1 | CCC(OC(C)=N)C1CC1 | -31.9
- 4-methylphenyl: C=CC(OC(C)=N)c1ccc(C)cc1 | CCC(OC(C)=N)c1ccc(C)cc1 | -31.9
- 4-fluorophenyl: C=CC(OC(C)=N)c1ccc(F)cc1 | CCC(OC(C)=N)c1ccc(F)cc1 | -31.8
- dimethylamino: C=CC(OC(C)=N)N(C)C | CCC(OC(C)=N)N(C)C | -31.7
- 4-aminophenyl: C=CC(OC(C)=N)c1ccc(N)cc1 | CCC(OC(C)=N)c1ccc(N)cc1 | -31.7
- acetyl: C=CC(OC(C)=N)C(C)=O | CCC(OC(C)=N)C(C)=O | -31.6
- H: C=CCOC(C)=N | CCCOC(C)=N | -31.5
- cyclobutyl: C=CC(OC(C)=N)C1CCC1 | CCC(OC(C)=N)C1CCC1 | -31.4
- methylthio: C=CC(OC(C)=N)SC | CCC(OC(C)=N)SC | -31.3
- ethyl: C=CC(CC)OC(C)=N | CCC(CC)OC(C)=N | -31.3
- isopropyl: C=CC(OC(C)=N)C(C)C | CCC(OC(C)=N)C(C)C | -31.2
- dimethylphosphino: C=CC(OC(C)=N)P(C)C | CCC(OC(C)=N)P(C)C | -30.5
- silyl: C=CC([SiH3])OC(C)=N | CCC([SiH3])OC(C)=N | -29.8